Bonds broken and formed (computed, gas phase, 298.15 K, bond dissociation enthalpies in kcal/mol, from a machine-learned potential, ±0.5 kcal/mol):

CC(=O)NC(=O)CCC=O + hydrogen chloride, Cl -> O=CCl + CCC(=O)NC(C)=O; broken C-C in CC(=O)NC(=O)CCC=O 85.0, Cl-H in hydrogen chloride, Cl 103.0; formed C-Cl in O=CCl 82.9, C-H in CCC(=O)NC(C)=O 101.9; ΔH 188.0 - 184.8 = 3.2 kcal/mol